# Electron affinities of radicals (computed, isolated molecules, 298.15 K, ±0.5 kcal/mol)

radical	anion	electron affinity (kcal/mol)
C=CCCC([S])C=C	C=CCCC([S-])C=C	53.8